# Electron affinities of radicals, calculated (gas phase, 298.15 K, machine-learned potential, ±0.02 eV)

radical,anion,electron affinity (eV)
CCN1CCN([NH])CC1,CCN1CCN([NH-])CC1,0.207
[CH2]C(=O)ON1CCN(CC)CC1,[CH2-]C(=O)ON1CCN(CC)CC1,1.782